**Geometry (computed, gas phase, Å, at the energy minimum)**

CS[C@H]1CC(=O)N(SC)C1, C6H11NOS2:

21
CS[C@H]1CC(=O)N(SC)C1
H -3.506 -0.762 -2.705
S -2.614 0.088 -0.692
H 0.518 -0.510 -1.554
H -2.216 0.401 -3.046
C -2.512 -0.434 -2.413
C 2.711 -1.293 1.797
H 3.706 -1.716 1.928
H -1.292 0.801 1.662
H 2.467 -0.671 2.654
O 1.365 1.763 2.036
H 1.991 -2.099 1.678
S 2.798 -0.273 0.316
C 0.167 -0.314 -0.543
C -0.761 1.366 0.891
H -0.769 1.485 -1.255
N 1.222 0.319 0.244
H -1.818 -1.261 -2.538
H -0.159 -1.255 -0.091
C -0.950 0.734 -0.485
C 0.727 1.225 1.163
H -1.073 2.404 0.953

Rotational constants (GHz): 1.963, 0.533, 0.460

CS[C@H]1CNC(=O)C1, C5H9NOS:

17
CS[C@H]1CNC(=O)C1
C 1.521 -0.655 0.406
H -2.701 -1.325 -0.270
H -3.387 -0.977 1.324
H -0.201 1.651 0.451
O 3.437 0.395 -0.703
C 2.249 0.346 -0.480
H -0.194 -1.108 -0.809
C 0.050 -0.468 0.040
H -0.795 1.171 -1.153
N 1.302 1.197 -0.974
C -2.627 -0.682 0.605
H -2.795 0.354 0.322
H 1.585 2.031 -1.457
H 1.710 -0.374 1.445
C -0.018 1.001 -0.409
S -1.030 -0.895 1.411
H 1.894 -1.662 0.250

Rotational constants (GHz): 4.778, 0.946, 0.826

CSN1C[C@H](C(C)(C)C)CC1=O, C9H17NOS:

29
CSN1C[C@H](C(C)(C)C)CC1=O
H 1.431 -0.510 -0.263
C -0.283 1.184 -1.946
H -0.022 -0.884 3.490
C -1.186 0.619 -0.865
C -0.329 0.623 0.403
S 2.344 1.554 -2.389
H -2.096 1.208 -0.795
C -0.629 -1.843 1.000
C 0.262 -0.227 2.668
C -2.123 -0.106 1.964
H -2.212 0.923 2.317
O -0.601 1.530 -3.060
H -2.397 -0.770 2.784
H -0.423 1.615 0.856
H 1.473 0.077 -4.060
H -2.844 -0.252 1.159
H 1.287 -0.470 2.386
H 0.245 0.801 3.037
N 1.002 1.184 -1.441
C 2.393 0.126 -3.484
C 1.103 0.526 -0.142
H -1.319 -2.028 0.176
H -1.464 -0.390 -1.175
H 3.233 0.293 -4.156
C -0.699 -0.398 1.491
H -0.905 -2.516 1.813
H 2.557 -0.793 -2.927
H 0.374 -2.118 0.674
H 1.828 1.043 0.483

Rotational constants (GHz): 1.584, 0.458, 0.412